**Deprotonation enthalpies (calculated, gas phase, 298.15 K, ±2 kJ/mol)**

C=CCS(=O)(=O)NCC(=O)O:

| ion formed | atom | deprotonation enthalpy (kJ/mol) |
| --- | --- | --- |
| C=CCS(=O)(=O)NCC(=O)[O-] | O | 1361.9 |
| C=CCS(=O)(=O)[N-]CC(=O)O | N | 1374.1 |
| C=C[CH-]S(=O)(=O)NCC(=O)O | C | 1428.0 |
| C=CCS(=O)(=O)N[CH-]C(=O)O | C | 1451.2 |

NC(=O)n1cccn1:

| ion formed | atom | deprotonation enthalpy (kJ/mol) |
| --- | --- | --- |
| [NH-]C(=O)n1cccn1 | N | 1472.0 |

CS(=O)(=O)CC(=O)CC#N:

| ion formed | atom | deprotonation enthalpy (kJ/mol) |
| --- | --- | --- |
| CS(=O)(=O)CC(=O)[CH-]C#N | C | 1357.7 |
| CS(=O)(=O)[CH-]C(=O)CC#N | C | 1369.1 |
| [CH2-]S(=O)(=O)CC(=O)CC#N | C | 1464.2 |

[C-]#[N+]CC=O:

| ion formed | atom | deprotonation enthalpy (kJ/mol) |
| --- | --- | --- |
| [C-]#[N+][CH-]C=O | C | 1421.8 |

COCC(Cc1ccc(Cl)cc1)OC(C)=O:

| ion formed | atom | deprotonation enthalpy (kJ/mol) |
| --- | --- | --- |
| [CH2-]C(=O)OC(COC)Cc1ccc(Cl)cc1 | C | 1526.6 |

Nc1cncnn1:

| ion formed | atom | deprotonation enthalpy (kJ/mol) |
| --- | --- | --- |
| [NH-]c1cncnn1 | N | 1460.3 |

C#CCC(=O)Nc1cccc(SC)c1:

| ion formed | atom | deprotonation enthalpy (kJ/mol) |
| --- | --- | --- |
| C#CCC(=O)[N-]c1cccc(SC)c1 | N | 1438.7 |
| [C-]#CCC(=O)Nc1cccc(SC)c1 | C | 1510.3 |

CS(=O)(=O)CNC[N+](=O)[O-]:

| ion formed | atom | deprotonation enthalpy (kJ/mol) |
| --- | --- | --- |
| CS(=O)(=O)CN[CH-][N+](=O)[O-] | C | 1429.1 |
| [CH2-]S(=O)(=O)CNC[N+](=O)[O-] | C | 1487.2 |
| CS(=O)(=O)[CH-]NC[N+](=O)[O-] | C | 1496.9 |

NCc1cccc2ccc(C(=O)O)cc12:

| ion formed | atom | deprotonation enthalpy (kJ/mol) |
| --- | --- | --- |
| NCc1cccc2ccc(C(=O)[O-])cc12 | O | 1407.2 |
| [NH-]Cc1cccc2ccc(C(=O)O)cc12 | N | 1591.0 |

NC(CCO)C(=O)NCO:

| ion formed | atom | deprotonation enthalpy (kJ/mol) |
| --- | --- | --- |
| NC(CCO)C(=O)[N-]CO | N | 1428.8 |
| N[C-](CCO)C(=O)NCO | C | 1504.5 |
| NC(CC[O-])C(=O)NCO | O | 1507.1 |
| NC(CCO)C(=O)NC[O-] | O | 1509.3 |